Geometry, calculated (gas phase, Å, at the energy minimum):

**C[C@@H](C/C(=N/O)[N+](=O)[O-])n1nnc(S(N)(=O)=O)c1N, C6H11N7O5S**

Rotational constants (GHz): 0.565, 0.296, 0.237

30
C6H11N7O5S
H 2.513 -1.331 0.663
S 2.806 1.534 -0.076
H -2.426 -2.310 0.052
N -0.842 0.592 -0.627
N 3.587 2.407 -1.195
N 0.786 -1.703 0.131
C -0.383 -1.952 0.559
C 1.179 1.320 -0.610
H 0.753 1.600 2.013
H -1.341 -1.972 -1.308
H 3.696 1.904 -2.065
O 2.733 2.297 1.129
N -0.621 -2.286 1.980
H -3.439 1.096 -1.201
H -2.874 -0.215 -2.240
H -4.014 -0.553 -0.926
N 0.861 0.960 -1.885
N -0.348 0.513 -1.902
C -3.156 0.047 -1.223
C 0.101 1.069 0.218
O -1.142 -1.399 2.655
O -0.321 -3.393 2.369
O 3.445 0.251 -0.073
H 3.194 3.330 -1.318
C -2.003 -0.210 -0.271
N -0.085 1.275 1.554
C -1.589 -1.699 -0.283
O 1.767 -1.792 1.085
H -0.554 0.533 2.056
H -2.281 0.087 0.740

**C[C@@](C/C(=N/OCCO)S(N)(=O)=O)(NC(=O)O)[C@@H]1C[C@@]1(O)Cl, C10H18ClN3O7S**

Rotational constants (GHz): 0.410, 0.135, 0.130

40
C10H18ClN3O7S
O -0.879 -3.791 1.660
C 1.429 0.021 0.777
H 2.349 -3.387 2.360
H -1.107 -2.174 -0.114
H 1.054 -1.380 2.987
H -0.618 0.891 1.884
H -0.592 3.232 -1.442
H -0.557 -0.713 -0.941
Cl 0.086 -3.677 4.115
C 0.703 -1.889 2.097
H -1.636 -3.185 1.751
O 0.294 2.583 1.722
C -0.263 -1.512 -0.264
H 1.704 0.814 -3.844
O -2.498 -1.639 1.875
H 1.371 2.537 -4.174
O -2.802 0.491 2.513
N -0.677 2.937 -0.477
H 1.761 0.459 1.719
C 1.074 1.666 -3.595
S 0.698 2.739 0.353
H 2.227 -0.617 0.402
O 1.713 3.678 0.025
H -2.045 2.363 -3.703
H 1.516 -3.463 0.728
O 1.290 2.037 -2.236
O -1.115 2.538 -3.551
C 1.480 -3.157 1.763
C -2.055 -0.507 1.990
C 0.133 -3.247 2.384
H -0.514 1.043 -4.871
C 1.224 1.121 -0.223
H -0.690 0.535 -3.177
N -0.843 -0.063 1.634
C 0.211 -0.898 1.050
H -1.406 3.358 0.078
C -0.379 1.353 -3.832
H -3.634 0.080 2.770
H 0.542 -2.074 -0.734
N 1.451 0.898 -1.461

**C[C@@](C/C(=N/OCCO)S(N)(=O)=O)(NC(=O)O)[C@H]1C[C@]1(O)Cl, C10H18ClN3O7S**

Rotational constants (GHz): 0.344, 0.155, 0.148

40
C10H18ClN3O7S
C -1.967 -0.676 -1.342
H -1.841 -2.520 0.629
H 2.846 2.229 -3.113
N -3.057 -0.262 0.748
H 3.748 1.048 -4.804
Cl -0.677 -3.149 3.070
O 2.803 0.908 -4.732
C -1.000 0.918 0.362
O 2.318 0.583 -1.112
H 3.781 0.031 -2.365
H -2.555 -1.583 -1.487
H -0.572 -0.250 2.953
H 1.069 -1.521 0.263
H 0.460 -3.236 0.428
C 0.466 1.016 0.054
C -0.280 -1.827 1.957
C -3.274 -0.094 2.066
C 2.388 1.290 -3.432
C 2.707 0.197 -2.430
N 2.587 0.894 1.784
H -1.131 1.232 1.392
O 0.201 -0.709 2.580
C -1.725 -0.432 0.145
H -1.530 1.650 -0.252
O -4.594 -0.047 2.338
C -1.130 -1.709 0.733
S 1.494 1.947 1.218
H -4.660 0.083 3.290
O 0.643 2.294 2.306
O -2.426 0.018 2.932
C 0.316 -2.189 0.646
N 0.935 0.490 -1.012
H 2.138 0.158 2.320
H -3.869 -0.366 0.165
H 1.311 1.437 -3.477
H 2.212 -0.734 -2.705
H 3.201 0.561 1.053
H -1.016 -0.786 -1.854
H -2.501 0.168 -1.782
O 2.179 2.940 0.466

**C[C@@](CC(=O)[C@@]12O[C@@H]1OCCCS2)(C(N)=O)c1nsc(C(F)F)n1, C13H15F2N3O4S2**

Rotational constants (GHz): 0.347, 0.119, 0.101

39
C13H15F2N3O4S2
F -3.217 3.516 3.530
H 1.053 1.267 -4.594
H 4.831 -0.103 -3.074
O 0.033 -2.712 0.329
C -0.870 -1.004 1.739
H 3.185 -0.151 -4.842
O 3.220 -0.912 -2.169
C 2.363 -0.666 -1.137
N -1.961 1.214 1.953
S -4.401 0.624 1.814
H -0.419 -0.561 3.813
C 3.822 0.212 -2.820
O -0.950 0.182 -0.764
N -2.129 -2.972 0.912
C 0.323 -0.214 1.212
C 1.384 0.454 -1.044
H 0.449 0.711 1.777
H 1.231 -0.796 1.341
H -2.175 -3.782 0.320
C -0.588 -1.439 3.191
F -4.604 3.564 1.845
H -1.430 -1.999 3.593
H -2.631 3.824 1.653
C 3.047 0.600 -4.063
H 3.880 1.045 -2.123
H 1.080 -0.226 -3.670
O 2.610 0.406 -0.265
H -2.976 -2.497 1.180
C -3.346 3.226 2.215
S 1.192 1.705 -2.291
C 1.557 0.745 -3.783
N -3.331 -0.614 1.689
H 3.454 1.543 -4.433
C -2.107 -0.135 1.760
H 0.300 -2.068 3.219
C -3.144 1.758 1.998
C 0.139 0.155 -0.239
H 2.091 -1.606 -0.668
C -0.965 -2.292 0.893

**C[C@@](CC(=O)[C@]12O[C@H]1OCCCS2)(C(N)=O)c1nsc(C(F)F)n1, C13H15F2N3O4S2**

Rotational constants (GHz): 0.505, 0.099, 0.095

39
C13H15F2N3O4S2
C -1.960 1.519 -0.707
S 0.378 -2.365 2.230
H -2.086 0.391 -3.145
H 2.832 0.006 0.567
H -1.157 -1.072 -2.782
F -3.998 4.817 -2.278
C 1.412 -3.586 1.375
C -2.977 3.443 -0.692
H 3.358 -4.462 1.418
F -4.176 5.365 -0.170
O 2.049 -0.154 2.524
H -0.234 -1.433 -0.530
S -3.686 2.587 0.592
H 2.932 -2.129 3.339
C 1.121 -0.845 1.669
O 3.518 -1.680 1.411
C 0.296 0.907 -1.832
H -0.479 2.669 -2.512
H 2.547 -4.471 2.983
N 0.287 2.020 -2.591
N -2.763 1.266 0.306
C -0.714 -0.550 -0.112
H -1.627 -0.875 0.388
C -1.799 -0.302 -2.356
H -2.469 5.482 -1.196
H 4.467 -2.810 2.787
C 2.726 -3.875 2.087
C -1.046 0.434 -1.230
O 0.282 1.281 1.051
H 0.799 -4.483 1.300
O 1.288 0.208 -1.699
H 1.589 -3.218 0.366
H 1.175 2.323 -2.949
H -2.697 -0.769 -1.954
C 3.439 -2.603 2.500
C 2.568 -0.701 1.345
C 0.208 0.084 0.904
N -2.062 2.745 -1.310
C -3.341 4.838 -1.097

**C[C@@H](CC(=O)[C@H]1C[C@@H]2SCNC[C@@H]2CN1)[C@@H](O)c1nnns1, C13H21N5O2S2**

Rotational constants (GHz): 0.490, 0.123, 0.118

43
C13H21N5O2S2
H -3.177 -0.908 3.777
H 0.228 -0.169 -2.824
H -0.307 -1.495 -0.915
H 3.219 0.474 -0.014
C -0.143 0.377 -1.957
H 3.931 0.947 -2.293
C 1.539 1.970 -4.373
C 0.092 -0.492 -0.725
N -2.576 -4.084 1.372
C -1.274 -0.298 2.998
C -2.879 -1.994 2.003
H -1.208 0.548 -2.097
O -3.546 0.283 2.204
H -1.298 -0.680 5.131
C -0.706 -0.947 4.257
H 3.529 1.641 -4.459
H -0.705 -2.033 4.161
O -1.600 0.817 0.366
H 0.661 -0.239 2.079
H 0.090 2.288 -1.027
C 2.895 1.022 -2.628
H 1.722 -1.285 0.243
C -0.700 0.006 0.490
N 2.854 1.936 -3.766
N -2.280 -3.122 2.288
H -2.999 0.721 1.534
C 0.571 1.721 -1.827
N -3.359 -3.723 0.428
S 0.342 2.773 -3.287
H 1.564 2.578 -5.275
H 2.447 2.547 -1.219
H 1.165 0.972 -4.637
N 1.524 -0.624 -0.495
H 1.735 1.195 0.616
H 2.560 0.011 -2.890
C 2.055 1.560 -1.473
S -3.819 -2.121 0.597
C 2.170 0.661 -0.245
C -0.341 -0.601 1.825
H -0.234 -1.682 1.694
H 0.319 -0.617 4.429
C -2.748 -0.719 2.792
H -1.314 0.784 3.143